Computed reaction enthalpies from bond strengths (gas phase, 298.15 K, bond dissociation enthalpies in kJ/mol, ±2 kJ/mol):

C#CC1CC(S)OC1=O + ammonia (N) → C#CC1CC(N)OC1=O + hydrogen sulfide (S): ΔH -10 kJ/mol
  broken: C-S in C#CC1CC(S)OC1=O 306, N-H in ammonia (N) 449
  formed: C-N in C#CC1CC(N)OC1=O 385, S-H in hydrogen sulfide (S) 380

CC(=O)Nc1cc(-c2ccc(F)cc2)no1 + chlorine (ClCl) → CC(=O)Nc1cc(-c2ccc(F)cc2Cl)no1 + hydrogen chloride (Cl): ΔH -110 kJ/mol
  broken: C-H in CC(=O)Nc1cc(-c2ccc(F)cc2)no1 473, Cl-Cl in chlorine (ClCl) 242
  formed: C-Cl in CC(=O)Nc1cc(-c2ccc(F)cc2Cl)no1 394, H-Cl in hydrogen chloride (Cl) 431

C#Cc1cscc1S + hydrogen ([H][H]) → hydrogen sulfide (S) + C#Cc1ccsc1: ΔH -49 kJ/mol
  broken: S-C in C#Cc1cscc1S 384, H-H in hydrogen ([H][H]) 435
  formed: S-H in hydrogen sulfide (S) 380, C-H in C#Cc1ccsc1 488

CC(=O)Oc1cnccc1N + hydrogen peroxide (OO) → hydroxylamine (NO) + CC(=O)Oc1cnccc1O: ΔH -85 kJ/mol
  broken: N-C in CC(=O)Oc1cnccc1N 450, O-O in hydrogen peroxide (OO) 210
  formed: N-O in hydroxylamine (NO) 266, C-O in CC(=O)Oc1cnccc1O 479